Relaxed molecules: calculated positions (Å); atoms in the order of the SMILES, hydrogens last

27
C9H13F3O2
C -2.364 -0.938 -1.211
C -1.890 -1.763 -0.278
C -0.447 -2.128 -0.126
C 0.128 -1.678 1.220
C 0.084 -0.179 1.425
C 0.653 0.257 2.757
O 0.885 0.392 0.353
C 0.591 1.645 0.000
O -0.238 2.341 0.523
C 1.449 2.092 -1.163
C 0.871 1.667 -2.490
F 0.826 0.337 -2.619
F 1.619 2.137 -3.495
F -0.369 2.125 -2.664
H -1.707 -0.485 -1.943
H -3.416 -0.700 -1.272
H -2.578 -2.196 0.442
H -0.333 -3.211 -0.200
H 0.131 -1.684 -0.937
H 1.161 -2.017 1.315
H -0.437 -2.137 2.035
H -0.931 0.197 1.301
H 1.684 -0.080 2.856
H 0.618 1.340 2.852
H 0.067 -0.176 3.566
H 2.446 1.667 -1.089
H 1.500 3.177 -1.160

Bonds of each atom but hydrogen, with their lengths:
C1: C2 1.333, H15 1.083, H16 1.080
C2: C1 1.333, C3 1.496, H17 1.086
C3: C2 1.496, C4 1.531, H18 1.091, H19 1.090
C4: C3 1.531, C5 1.514, H20 1.091, H21 1.093
C5: C4 1.514, C6 1.513, O7 1.455, H22 1.089
C6: C5 1.513, H23 1.089, H24 1.088, H25 1.089
O7: C5 1.455, C8 1.335
C8: O7 1.335, O9 1.202, C10 1.513
O9: C8 1.202
C10: C8 1.513, C11 1.509, H26 1.086, H27 1.086
C11: C10 1.509, F12 1.337, F13 1.338, F14 1.333
F12: C11 1.337
F13: C11 1.338
F14: C11 1.333

Double bonds: C1=C2, C8=O9

SMILES: C=CCC[C@@H](C)OC(=O)CC(F)(F)F

---

24
C10H12O2
C -0.463 1.580 0.154
C 0.856 1.373 0.356
C 1.518 0.087 0.412
C 2.838 -0.049 0.607
C 3.514 -1.353 0.636
C 4.914 -1.489 0.226
O 4.564 -1.499 1.607
C -1.469 0.556 -0.035
C -2.763 0.836 -0.255
C -3.786 -0.198 -0.457
C -4.990 0.068 -1.249
O -5.055 0.041 0.174
H -0.820 2.603 0.131
H 1.493 2.240 0.489
H 0.921 -0.809 0.284
H 3.466 0.824 0.751
H 2.874 -2.224 0.547
H 5.261 -2.435 -0.169
H 5.453 -0.608 -0.102
H -1.166 -0.483 0.004
H -3.105 1.865 -0.285
H -3.445 -1.225 -0.383
H -5.118 1.048 -1.693
H -5.487 -0.752 -1.750

Bonds of each atom but hydrogen, with their lengths:
C1: C2 1.350, C8 1.448, H13 1.084
C2: C1 1.350, C3 1.447, H14 1.084
C3: C2 1.447, C4 1.341, H15 1.084
C4: C3 1.341, C5 1.469, H16 1.085
C5: C4 1.469, C6 1.465, O7 1.438, H17 1.085
C6: C5 1.465, O7 1.425, H18 1.082, H19 1.084
O7: C5 1.438, C6 1.425
C8: C1 1.448, C9 1.342, H20 1.083
C9: C8 1.342, C10 1.468, H21 1.085
C10: C9 1.468, C11 1.465, O12 1.437, H22 1.085
C11: C10 1.465, O12 1.425, H23 1.083, H24 1.082
O12: C10 1.437, C11 1.425

Double bonds: C1=C2, C3=C4, C8=C9

SMILES: C(=C/C=C/[C@H]1CO1)/C=C/[C@@H]1CO1